Conformers, calculated (gas phase, atoms numbered as in the SMILES, hydrogens last, ±0.1 kcal/mol)

C=C/C=C/C=C/Oc1ccccc1:

conformer	shape	relative energy (kcal/mol)
1	C1-C2-C3-C4 180°; C3-C4-C5-C6 180°; C5-C6-O7-C8 -155°; C6-O7-C8-C9 -153°	0.00
2	C1-C2-C3-C4 180°; C3-C4-C5-C6 179°; C5-C6-O7-C8 0°; C6-O7-C8-C9 -93°	0.59
3	C1-C2-C3-C4 180°; C3-C4-C5-C6 -32°; C5-C6-O7-C8 150°; C6-O7-C8-C9 154°	2.83
4	C1-C2-C3-C4 28°; C3-C4-C5-C6 -179°; C5-C6-O7-C8 -154°; C6-O7-C8-C9 -153°	3.11
5	C1-C2-C3-C4 30°; C3-C4-C5-C6 -178°; C5-C6-O7-C8 -2°; C6-O7-C8-C9 -83°	3.74

C=C/C=C\C=C\Oc1ccccc1:

conformer	shape	relative energy (kcal/mol)
1	C1-C2-C3-C4 180°; C3-C4-C5-C6 179°; C5-C6-O7-C8 -155°; C6-O7-C8-C9 -152°	0.00
2	C1-C2-C3-C4 179°; C3-C4-C5-C6 -177°; C5-C6-O7-C8 -5°; C6-O7-C8-C9 106°	0.48
3	C1-C2-C3-C4 -172°; C3-C4-C5-C6 42°; C5-C6-O7-C8 159°; C6-O7-C8-C9 154°	3.13